# Bond dissociation enthalpies, calculated (gas phase, 298.15 K, ±2 kJ/mol)

## C=CCC1CC=CCC1

{"bond": "C-H", "radicals_formed": "[CH]=CCC1CC=CCC1 + hydrogen atom, [H]", "bond_dissociation_enthalpy_kj_per_mol": 464.9}
{"bond": "C-H", "radicals_formed": "C=CCC1CC=[C]CC1 + hydrogen atom, [H]", "bond_dissociation_enthalpy_kj_per_mol": 458.2}
{"bond": "C-H", "radicals_formed": "C=CCC1C[C]=CCC1 + hydrogen atom, [H]", "bond_dissociation_enthalpy_kj_per_mol": 457.3}
{"bond": "C-H", "radicals_formed": "C=[C]CC1CC=CCC1 + hydrogen atom, [H]", "bond_dissociation_enthalpy_kj_per_mol": 450.4}
{"bond": "C-C", "radicals_formed": "vinyl radical, [CH]=C + [CH2]C1CC=CCC1", "bond_dissociation_enthalpy_kj_per_mol": 421.3}
{"bond": "C-H", "radicals_formed": "C=CCC1[CH]CC=CC1 + hydrogen atom, [H]", "bond_dissociation_enthalpy_kj_per_mol": 414.0}
{"bond": "C-H", "radicals_formed": "C=CC[C]1CC=CCC1 + hydrogen atom, [H]", "bond_dissociation_enthalpy_kj_per_mol": 408.2}
{"bond": "C-H", "radicals_formed": "C=C[CH]C1CC=CCC1 + hydrogen atom, [H]", "bond_dissociation_enthalpy_kj_per_mol": 358.7}
{"bond": "C-H", "radicals_formed": "C=CCC1[CH]C=CCC1 + hydrogen atom, [H]", "bond_dissociation_enthalpy_kj_per_mol": 353.0}
{"bond": "C-H", "radicals_formed": "C=CCC1C[CH]C=CC1 + hydrogen atom, [H]", "bond_dissociation_enthalpy_kj_per_mol": 351.2}
{"bond": "C-C", "radicals_formed": "allyl radical, [CH2]C=C + [CH]1CC=CCC1", "bond_dissociation_enthalpy_kj_per_mol": 311.1}

## ClCN=CC=COc1ccccc1

{"bond": "C-H", "radicals_formed": "ClCN=CC=COc1cc[c]cc1 + hydrogen atom, [H]", "bond_dissociation_enthalpy_kj_per_mol": 474.7}
{"bond": "C-H", "radicals_formed": "ClCN=CC=COc1[c]cccc1 + hydrogen atom, [H]", "bond_dissociation_enthalpy_kj_per_mol": 474.4}
{"bond": "C-H", "radicals_formed": "ClCN=CC=COc1c[c]ccc1 + hydrogen atom, [H]", "bond_dissociation_enthalpy_kj_per_mol": 472.8}
{"bond": "C-H", "radicals_formed": "ClCN=C[C]=COc1ccccc1 + hydrogen atom, [H]", "bond_dissociation_enthalpy_kj_per_mol": 462.8}
{"bond": "C-C", "radicals_formed": "[CH]=NCCl + [CH]=COc1ccccc1", "bond_dissociation_enthalpy_kj_per_mol": 459.5}
{"bond": "C-H", "radicals_formed": "ClCN=CC=[C]Oc1ccccc1 + hydrogen atom, [H]", "bond_dissociation_enthalpy_kj_per_mol": 456.2}
{"bond": "C-H", "radicals_formed": "ClCN=[C]C=COc1ccccc1 + hydrogen atom, [H]", "bond_dissociation_enthalpy_kj_per_mol": 410.2}
{"bond": "C-O", "radicals_formed": "[CH]=CC=NCCl + phenoxy radical, [O]c1ccccc1", "bond_dissociation_enthalpy_kj_per_mol": 343.0}
{"bond": "C-H", "radicals_formed": "Cl[CH]N=CC=COc1ccccc1 + hydrogen atom, [H]", "bond_dissociation_enthalpy_kj_per_mol": 334.3}
{"bond": "C-O", "radicals_formed": "[O]C=CC=NCCl + phenyl radical, [c]1ccccc1", "bond_dissociation_enthalpy_kj_per_mol": 317.0}
{"bond": "C-N", "radicals_formed": "[CH2]Cl + [N]=CC=COc1ccccc1", "bond_dissociation_enthalpy_kj_per_mol": 311.5}
{"bond": "C-Cl", "radicals_formed": "chlorine atom, [Cl] + [CH2]N=CC=COc1ccccc1", "bond_dissociation_enthalpy_kj_per_mol": 275.6}